Bond dissociation enthalpies, computed (gas phase, 298.15 K, ±0.02 eV):

**COc1cocc1SC**

bond,radicals formed,bond dissociation enthalpy (eV)
C-H,COc1co[c]c1SC + [H],5.214
C-H,COc1[c]occ1SC + [H],5.207
C-O,C[O] + CSc1[c]coc1,4.598
C-H,[CH2]Oc1cocc1SC + [H],4.266
C-H,[CH2]Sc1cocc1OC + [H],4.138
C-S,COc1[c]coc1 + C[S],4.078
C-S,COc1cocc1[S] + [CH3],2.833
C-O,[CH3] + CSc1cocc1[O],2.576

**CS(=O)(=O)c1ccoc1**

bond,radicals formed,bond dissociation enthalpy (eV)
C-H,CS(=O)(=O)c1[c]occ1 + [H],5.291
C-H,CS(=O)(=O)c1[c]coc1 + [H],5.275
C-H,CS(=O)(=O)c1c[c]oc1 + [H],5.231
C-H,[CH2]S(=O)(=O)c1ccoc1 + [H],4.524
C-S,C[S](=O)=O + [c]1ccoc1,3.845
C-S,[CH3] + O=[S](=O)c1ccoc1,3.158

**CS(=O)(=O)c1cocc1Br**

bond,radicals formed,bond dissociation enthalpy (eV)
C-H,CS(=O)(=O)c1[c]occ1Br + [H],5.300
C-H,CS(=O)(=O)c1co[c]c1Br + [H],5.295
C-H,[CH2]S(=O)(=O)c1cocc1Br + [H],4.537
C-S,C[S](=O)=O + Brc1[c]coc1,3.847
C-Br,CS(=O)(=O)c1[c]coc1 + [Br],3.757
C-S,[CH3] + O=[S](=O)c1cocc1Br,3.217